Computed bonds broken and formed (isolated molecules, 298.15 K, bond dissociation enthalpies in kJ/mol, from a machine-learned potential, ±3 kJ/mol)

CC(=O)CC(CO)CO + ammonia, N -> hydroxylamine, NO + CC(=O)CC(C)CO: ΔH 162.4 kJ/mol
  broken: O-C in CC(=O)CC(CO)CO 406.2, N-H in ammonia, N 448.6
  formed: O-N in hydroxylamine, NO 265.9, C-H in CC(=O)CC(C)CO 426.5

O=C1OC(c2ccccc2)CC1c1ccccc1 + hydrogen peroxide, OO -> O=C1OC(O)CC1c1ccccc1 + phenol, Oc1ccccc1: ΔH -253.7 kJ/mol
  broken: C-C in O=C1OC(c2ccccc2)CC1c1ccccc1 425.7, O-O in hydrogen peroxide, OO 209.5
  formed: C-O in O=C1OC(O)CC1c1ccccc1 423.0, C-O in phenol, Oc1ccccc1 465.9